Reaction thermochemistry (computed, isolated molecules, 298.15 K, machine-learned potential, ±3 kJ/mol)

| reaction | type | ΔH (kJ/mol) | Gibbs energy of reaction (kJ/mol) |
| --- | --- | --- | --- |
| O=C(CO)CC1CO1 + O (water) → O=C(CO)CC(O)CO | opening of the epoxide with water | -102 | -54 |
| O=C(CO)CC1CO1 + [H][H] (hydrogen) → OCC(O)CC1CO1 | hydrogenation of the C=O bond | -68 | -27 |
| O=C(CO)CCc1ccccc1 + O[N+](=O)[O-] (nitric acid) → O=C(CO)CCc1ccccc1[N+](=O)[O-] + O (water) | nitration of the aromatic ring with nitric acid | -117 | -111 |
| O=C(CO)CCc1ccccc1 + O (water) → OCC(O)(O)CCc1ccccc1 | hydration of the carbonyl group | -28 | 23 |
| O=C(CO)COC(F)(F)F + C (methane) → CC(=O)COC(F)(F)F + CO (methanol) | exchange of groups with methane | 23 | 13 |
| O=C(CO)COC(F)(F)F + [H][H] (hydrogen) → OCC(O)COC(F)(F)F | hydrogenation of the C=O bond | -75 | -38 |
| O=C(CO)CS + [H][H] (hydrogen) → OCC(O)CS | hydrogenation of the C=O bond | -73 | -34 |
| O=C(CO)CS + CN (methylamine) → CN=C(CO)CS + O (water) | imine formation with methylamine | -7 | -3 |
| O=C(COO)CC(F)(F)F + ClCl (chlorine) → O=C(CC(F)(F)F)C(Cl)OO + Cl (hydrogen chloride) | chlorination of a saturated carbon | -117 | -115 |
| O=C(COO)CC(F)(F)F + CO (methanol) → COC(O)(COO)CC(F)(F)F | addition of methanol to the carbonyl group | -41 | 16 |
| O=C(COO)Cc1ccccc1 + C (methane) → CC(=O)Cc1ccccc1 ((2-oxopropyl)benzene) + COO (methyl hydroperoxide) | exchange of groups with methane | 19 | 4 |
| O=C(COO)Cc1ccccc1 + NO (hydroxylamine) → ON=C(COO)Cc1ccccc1 + O (water) | oxime formation | -46 | -39 |
| O=C(CS)CBr + CN (methylamine) → CN=C(CS)CBr + O (water) | imine formation with methylamine | -10 | -6 |
| O=C(CS)CBr + C#N (hydrogen cyanide) → N#CC(O)(CS)CBr | addition of hydrogen cyanide to the carbonyl group | -53 | -3 |
| O=C(CS)CC(F)(F)F + ClCl (chlorine) → O=C(CS)C(Cl)C(F)(F)F + Cl (hydrogen chloride) | chlorination of a saturated carbon | -92 | -88 |
| O=C(CS)CC(F)(F)F + NO (hydroxylamine) → ON=C(CS)CC(F)(F)F + O (water) | oxime formation | -54 | -47 |